**Computed conformers (isolated molecules, atoms numbered as in the SMILES, hydrogens last, ±0.4 kJ/mol)**

**O=[N+]([O-])[C@@H](c1cc([C@@H](O)C2CCC2)[nH]n1)[C@@](O)(Br)[C@@H](O)NO**

conformer,shape,relative energy (kJ/mol)
1,O1-N2-C4-C5 69°; N2-C4-C5-C6 4°; C6-C7-C8-O9 -155°; C7-C8-O9-H26 75°; C7-C8-C10-C11 -68°; hydrogen bond O17-H···N15 1.89 Å,0.00
2,O1-N2-C4-C5 102°; N2-C4-C5-C6 61°; C6-C7-C8-O9 -25°; C7-C8-O9-H26 170°; C7-C8-C10-C11 70°; hydrogen bond O17-H···O3 1.89 Å; hydrogen bond O20-H···O22 2.10 Å,8.31
3,O1-N2-C4-C5 109°; N2-C4-C5-C6 49°; C6-C7-C8-O9 -154°; C7-C8-O9-H26 69°; C7-C8-C10-C11 -72°; hydrogen bond O17-H···O20 1.97 Å,10.15
4,O1-N2-C4-C5 127°; N2-C4-C5-C6 49°; C6-C7-C8-O9 175°; C7-C8-O9-H26 -177°; C7-C8-C10-C11 -171°; hydrogen bond O17-H···O20 2.08 Å; hydrogen bond O22-H···N15 2.04 Å,11.48
5,O1-N2-C4-C5 67°; N2-C4-C5-C6 7°; C6-C7-C8-O9 156°; C7-C8-O9-H26 -74°; C7-C8-C10-C11 171°; hydrogen bond O17-H···N15 1.90 Å; hydrogen bond N21-H···O17 2.14 Å,12.04

**O=[N+]([O-])[C@@H](c1cc([C@@H](O)C2CCC2)[nH]n1)[C@@](O)(Br)[C@H](O)NO**

conformer,shape,relative energy (kJ/mol)
1,O1-N2-C4-C5 115°; N2-C4-C5-C6 56°; C6-C7-C8-O9 161°; C7-C8-O9-H26 167°; C7-C8-C10-C11 59°,0.00
2,O1-N2-C4-C5 102°; N2-C4-C5-C6 59°; C6-C7-C8-O9 -21°; C7-C8-O9-H26 -59°; C7-C8-C10-C11 -71°; hydrogen bond O17-H···O3 1.96 Å; hydrogen bond O20-H···O17 2.01 Å; hydrogen bond O22-H···N15 1.91 Å,6.15
3,O1-N2-C4-C5 101°; N2-C4-C5-C6 73°; C6-C7-C8-O9 162°; C7-C8-O9-H26 167°; C7-C8-C10-C11 59°; hydrogen bond O17-H···O3 1.89 Å,8.50
4,O1-N2-C4-C5 99°; N2-C4-C5-C6 42°; C6-C7-C8-O9 -155°; C7-C8-O9-H26 74°; C7-C8-C10-C11 -72°; hydrogen bond O17-H···O3 1.91 Å; hydrogen bond O20-H···N15 2.18 Å,10.04
5,O1-N2-C4-C5 126°; N2-C4-C5-C6 7°; C6-C7-C8-O9 -174°; C7-C8-O9-H26 179°; C7-C8-C10-C11 72°; hydrogen bond O17-H···N15 1.85 Å; hydrogen bond O22-H···O17 2.00 Å,10.74

**O=[N+]([O-])[C@@H](c1cc([C@@H](O)C2CCC2)[nH]n1)[C@](O)(Br)[C@@H](O)NO**

conformer,shape,relative energy (kJ/mol)
1,O1-N2-C4-C5 79°; N2-C4-C5-C6 -95°; C6-C7-C8-O9 174°; C7-C8-O9-H26 171°; C7-C8-C10-C11 70°; hydrogen bond O17-H···N15 1.85 Å,0.00
2,O1-N2-C4-C5 -33°; N2-C4-C5-C6 72°; C6-C7-C8-O9 138°; C7-C8-O9-H26 -63°; C7-C8-C10-C11 -70°; hydrogen bond O20-H···O3 2.16 Å,4.61
3,O1-N2-C4-C5 99°; N2-C4-C5-C6 -98°; C6-C7-C8-O9 -157°; C7-C8-O9-H26 73°; C7-C8-C10-C11 -72°; hydrogen bond O17-H···N15 1.88 Å; hydrogen bond O22-H···O3 2.04 Å,5.40
4,O1-N2-C4-C5 105°; N2-C4-C5-C6 69°; C6-C7-C8-O9 150°; C7-C8-O9-H26 -69°; C7-C8-C10-C11 64°; hydrogen bond O17-H···O20 2.08 Å,18.69
5,O1-N2-C4-C5 -56°; N2-C4-C5-C6 43°; C6-C7-C8-O9 162°; C7-C8-O9-H26 167°; C7-C8-C10-C11 -51°; hydrogen bond O17-H···O20 2.08 Å; hydrogen bond N21-H···N15 2.23 Å,20.47